**Computed conformers (gas phase, atoms numbered as in the SMILES, hydrogens last, machine-learned potential, ±0.4 kJ/mol)**

FC(F)[C@]1(Cc2ccccn2)CCC[C@H](NCc2ccccc2)N1:

conformer: shape, ΔE (kJ/mol)
1: F1-C2-C4-C5 55°; C2-C4-C5-C6 168°; C4-C5-C6-C7 -95°; C14-C15-N16-C17 60°; C15-N16-C17-C18 76°, 0.0
2: F1-C2-C4-C5 -65°; C2-C4-C5-C6 63°; C4-C5-C6-C7 -114°; C14-C15-N16-C17 72°; C15-N16-C17-C18 -93°; hydrogen bond N24-H···N11 2.13 Å, 6.9
3: F1-C2-C4-C5 -172°; C2-C4-C5-C6 -77°; C4-C5-C6-C7 -121°; C14-C15-N16-C17 -58°; C15-N16-C17-C18 90°; C2 on C4 equatorial; C5 on C4 axial; N16 on C15 equatorial, 8.9
4: F1-C2-C4-C5 67°; C2-C4-C5-C6 -180°; C4-C5-C6-C7 103°; C14-C15-N16-C17 63°; C15-N16-C17-C18 174°; hydrogen bond N24-H···N11 2.23 Å, 9.1
5: F1-C2-C4-C5 53°; C2-C4-C5-C6 56°; C4-C5-C6-C7 -103°; C14-C15-N16-C17 72°; C15-N16-C17-C18 52°; hydrogen bond N24-H···N11 2.16 Å, 9.9

FC(F)[C@]1(Cc2ccccn2)CCC[C@@H](NCc2ccccc2)N1:

1: F1-C2-C4-C5 67°; C2-C4-C5-C6 -171°; C4-C5-C6-C7 118°; C14-C15-N16-C17 -163°; C15-N16-C17-C18 -177°; C2 on C4 axial; C5 on C4 equatorial; N16 on C15 equatorial; hydrogen bond N24-H···N11 2.15 Å, 0.0
2: F1-C2-C4-C5 -51°; C2-C4-C5-C6 -175°; C4-C5-C6-C7 -91°; C14-C15-N16-C17 -169°; C15-N16-C17-C18 55°, 7.7
3: F1-C2-C4-C5 -178°; C2-C4-C5-C6 -178°; C4-C5-C6-C7 109°; C14-C15-N16-C17 -75°; C15-N16-C17-C18 -179°; C2 on C4 axial; C5 on C4 equatorial; N16 on C15 equatorial; hydrogen bond N24-H···N11 2.13 Å, 10.1
4: F1-C2-C4-C5 76°; C2-C4-C5-C6 -67°; C4-C5-C6-C7 95°; C14-C15-N16-C17 -67°; C15-N16-C17-C18 -167°; C2 on C4 axial; C5 on C4 equatorial; N16 on C15 equatorial, 11.8
5: F1-C2-C4-C5 62°; C2-C4-C5-C6 170°; C4-C5-C6-C7 -93°; C14-C15-N16-C17 59°; C15-N16-C17-C18 -91°; C2 on C4 axial; C5 on C4 equatorial; N16 on C15 equatorial, 12.3

FC(F)C1(Cl)CC1:

1: F1-C2-C4-Cl5 -174°, 0.0
2: F1-C2-C4-Cl5 60°, 4.4

FC(F)[C@]1(Cl)CSCO[C@H]1/N=C/c1csnn1:

1: F1-C2-C4-Cl5 69°; O9-C10-N11-C12 3°; N11-C12-C13-C14 1°; C2 on C4 equatorial; Cl5 on C4 axial; N11 on C10 equatorial, 0.0
2: F1-C2-C4-Cl5 -175°; O9-C10-N11-C12 5°; N11-C12-C13-C14 180°; C2 on C4 equatorial; Cl5 on C4 axial; N11 on C10 equatorial, 10.6
3: F1-C2-C4-Cl5 -174°; O9-C10-N11-C12 11°; N11-C12-C13-C14 -5°; C2 on C4 equatorial; Cl5 on C4 axial; N11 on C10 equatorial, 15.3
4: F1-C2-C4-Cl5 76°; O9-C10-N11-C12 12°; N11-C12-C13-C14 -8°; C2 on C4 equatorial; Cl5 on C4 axial; N11 on C10 equatorial, 17.7

FC(F)[C@]1(Cl)CSCO[C@H]1/N=C\c1csnn1:

1: F1-C2-C4-Cl5 -58°; O9-C10-N11-C12 -82°; N11-C12-C13-C14 25°; C2 on C4 axial; Cl5 on C4 equatorial; N11 on C10 axial, 0.0
2: F1-C2-C4-Cl5 -176°; O9-C10-N11-C12 14°; N11-C12-C13-C14 30°; C2 on C4 equatorial; Cl5 on C4 axial; N11 on C10 equatorial, 9.2
3: F1-C2-C4-Cl5 69°; O9-C10-N11-C12 -55°; N11-C12-C13-C14 160°; C2 on C4 equatorial; Cl5 on C4 axial; N11 on C10 equatorial, 9.4
4: F1-C2-C4-Cl5 -55°; O9-C10-N11-C12 -92°; N11-C12-C13-C14 -176°; C2 on C4 axial; Cl5 on C4 equatorial; N11 on C10 axial, 10.4
5: F1-C2-C4-Cl5 -174°; O9-C10-N11-C12 -78°; N11-C12-C13-C14 24°; C2 on C4 equatorial; Cl5 on C4 axial; N11 on C10 equatorial, 15.2

FC(F)[C@]1(Cl)CSCO[C@@H]1/N=C/c1csnn1:

1: F1-C2-C4-Cl5 -51°; O9-C10-N11-C12 3°; N11-C12-C13-C14 6°; C2 on C4 axial; Cl5 on C4 equatorial; N11 on C10 equatorial, 0.0
2: F1-C2-C4-Cl5 -44°; O9-C10-N11-C12 135°; N11-C12-C13-C14 -6°; C2 on C4 axial; Cl5 on C4 equatorial; N11 on C10 equatorial, 2.5
3: F1-C2-C4-Cl5 -75°; O9-C10-N11-C12 120°; N11-C12-C13-C14 -4°; C2 on C4 equatorial; Cl5 on C4 axial; N11 on C10 axial, 6.3
4: F1-C2-C4-Cl5 69°; O9-C10-N11-C12 4°; N11-C12-C13-C14 -4°, 9.9